## Reaction enthalpies from bond strengths, calculated (isolated molecules, 298.15 K, bond dissociation enthalpies in kcal/mol, ±0.5 kcal/mol)

O=CCOC(=O)NCO + [H][H] (hydrogen) → C=O (formaldehyde) + COC(=O)NCO; broken C-C in O=CCOC(=O)NCO 81.0, H-H in [H][H] (hydrogen) 104.1; formed C-H in C=O (formaldehyde) 88.1, C-H in COC(=O)NCO 99.5; ΔH 185.1 - 187.6 = -2.5 kcal/mol